Relaxed molecules: calculated positions (Å); atoms in no particular order

atom,x (Å),y (Å),z (Å)
H1,1.014,0.222,-2.240
Br2,0.349,-1.790,2.176
C3,-0.249,0.964,0.114
O4,-0.392,1.845,-0.713
H5,0.456,1.089,2.135
C6,0.259,-0.476,-1.886
H7,-1.218,0.595,1.995
C8,0.381,-1.507,0.316
H9,0.525,-1.483,-2.200
C10,0.137,-0.394,-0.388
H11,-0.680,-0.189,-2.355
H12,-0.771,2.290,1.663
C13,-0.462,1.255,1.573
H14,0.650,-2.421,-0.191

SMILES: CC(=O)/C(C)=C\Br

---

atom,x (Å),y (Å),z (Å)
O1,1.796,-1.902,-0.085
C2,-0.858,1.118,0.924
C3,-1.508,1.180,1.938
C4,0.802,-1.293,0.236
C5,0.034,-0.469,-0.770
H6,-0.977,-0.888,-0.828
H7,1.415,-1.114,-1.916
H8,-0.549,1.553,-1.107
H9,0.421,-1.308,1.266
H10,-2.081,1.256,2.828
H11,0.923,1.397,-0.165
C12,-0.078,0.989,-0.303
O13,0.660,-0.518,-2.017

SMILES: C#CC[C@@H](O)C=O